Electron affinities of radicals, calculated (isolated molecules, 298.15 K, ±0.03 eV)

radical	anion	electron affinity (eV)
Cc1c(O)ccnc1[NH]	Cc1c(O)ccnc1[NH-]	2.070
Cc1c([N+](=O)[O-])nnc(NCc2ncc[nH]2)c1N[NH]	Cc1c([N+](=O)[O-])nnc(NCc2ncc[nH]2)c1N[NH-]	2.145
Cc1c([S])n[nH]c1P(C)C(C)[Si](C)(C)COC(F)(F)F	Cc1c([S-])n[nH]c1P(C)C(C)[Si](C)(C)COC(F)(F)F	2.473
Cc1c([N+](=O)[O-])nnc(NCc2ncc[nH]2)c1[N]N	Cc1c([N+](=O)[O-])nnc(NCc2ncc[nH]2)c1[N-]N	2.674
Cc1c([O])ccnc1N	Cc1c([O-])ccnc1N	2.778
CC1=C(P(C)C(C)[Si](C)(C)COC(F)(F)F)[N]N=C1S	Cc1c(S)n[n-]c1P(C)C(C)[Si](C)(C)COC(F)(F)F	3.296
Cc1c([N+](=O)[O-])nnc([N]Cc2ncc[nH]2)c1NN	Cc1c([N+](=O)[O-])nnc([N-]Cc2ncc[nH]2)c1NN	3.350
Cc1c([N+](=O)[O-])nnc(NCC2=NC=C[N]2)c1NN	Cc1c([N+](=O)[O-])nnc(NCc2ncc[n-]2)c1NN	3.422
Cc1c[nH]c(B([O])O)n1	Cc1c[nH]c(B([O-])O)n1	3.439